Bond dissociation enthalpies (calculated, isolated molecules, 298.15 K, machine-learned potential, ±1.9 kJ/mol):

CC(=O)C(C)O

bond	radicals formed	bond dissociation enthalpy (kJ/mol)
C-C	CC(=O)[CH]O + [CH3] (methyl radical)	302.4
C-H	C[C](O)C(C)=O + [H] (hydrogen atom)	328.5
C-C	C[C]=O (acetyl radical) + C[CH]O	340.9
C-C	[CH3] (methyl radical) + CC(O)[C]=O	363.7
C-O	C[CH]C(C)=O + [OH] (hydroxyl radical)	370.9
C-H	[CH2]C(=O)C(C)O + [H] (hydrogen atom)	403.3
C-H	[CH2]C(O)C(C)=O + [H] (hydrogen atom)	427.5
O-H	CC(=O)C(C)[O] + [H] (hydrogen atom)	447.4

CC(=O)C(O)CC=O

bond	radicals formed	bond dissociation enthalpy (kJ/mol)
C-C	CC(=O)[CH]O + [CH2]C=O	271.1
C-C	C[C]=O (acetyl radical) + O=CC[CH]O	333.2
C-H	CC(=O)[C](O)CC=O + [H] (hydrogen atom)	335.2
C-C	[CH2]C(O)C(C)=O + [CH]=O (formyl radical)	350.5
C-C	[CH3] (methyl radical) + O=[C]C(O)CC=O	362.1
C-O	CC(=O)[CH]CC=O + [OH] (hydroxyl radical)	372.1
C-H	CC(=O)C(O)C[C]=O + [H] (hydrogen atom)	377.5
C-H	CC(=O)C(O)[CH]C=O + [H] (hydrogen atom)	381.3
C-H	[CH2]C(=O)C(O)CC=O + [H] (hydrogen atom)	401.9
O-H	CC(=O)C([O])CC=O + [H] (hydrogen atom)	445.2

CC(=O)C(O)CCCl

bond	radicals formed	bond dissociation enthalpy (kJ/mol)
C-C	CC(=O)[CH]O + [CH2]CCl	302.0
C-H	CC(=O)[C](O)CCCl + [H] (hydrogen atom)	333.1
C-C	C[C]=O (acetyl radical) + O[CH]CCCl	341.7
C-Cl	[CH2]CC(O)C(C)=O + [Cl] (chlorine atom)	355.7
C-C	[CH3] (methyl radical) + O=[C]C(O)CCCl	365.6
C-C	[CH2]C(O)C(C)=O + [CH2]Cl	375.4
C-O	CC(=O)[CH]CCCl + [OH] (hydroxyl radical)	375.8
C-H	[CH2]C(=O)C(O)CCCl + [H] (hydrogen atom)	402.7
C-H	CC(=O)C(O)C[CH]Cl + [H] (hydrogen atom)	410.9
C-H	CC(=O)C(O)[CH]CCl + [H] (hydrogen atom)	411.6
O-H	CC(=O)C([O])CCCl + [H] (hydrogen atom)	450.8

CC(=O)C(O)CO

bond	radicals formed	bond dissociation enthalpy (kJ/mol)
C-C	CC(=O)[CH]O + [CH2]O	297.7
C-C	C[C]=O (acetyl radical) + O[CH]CO	343.0
C-H	CC(=O)[C](O)CO + [H] (hydrogen atom)	347.4
C-C	[CH3] (methyl radical) + O=[C]C(O)CO	370.6
C-O	CC(=O)[CH]CO + [OH] (hydroxyl radical)	381.8
C-H	CC(=O)C(O)[CH]O + [H] (hydrogen atom)	398.9
C-O	[CH2]C(O)C(C)=O + [OH] (hydroxyl radical)	405.2
C-H	[CH2]C(=O)C(O)CO + [H] (hydrogen atom)	405.9
O-H	CC(=O)C(O)C[O] + [H] (hydrogen atom)	450.7
O-H	CC(=O)C([O])CO + [H] (hydrogen atom)	453.3

CC(=O)CC(C)O

bond	radicals formed	bond dissociation enthalpy (kJ/mol)
C-C	[CH2]C(C)=O + C[CH]O	349.0
C-C	[CH3] (methyl radical) + CC(O)C[C]=O	358.4
C-C	C[C]=O (acetyl radical) + [CH2]C(C)O	362.7
C-C	CC(=O)C[CH]O + [CH3] (methyl radical)	363.7
C-H	C[C](O)CC(C)=O + [H] (hydrogen atom)	391.3
C-H	CC(=O)[CH]C(C)O + [H] (hydrogen atom)	394.7
C-H	[CH2]C(=O)CC(C)O + [H] (hydrogen atom)	403.2
C-O	C[CH]CC(C)=O + [OH] (hydroxyl radical)	410.1
C-H	[CH2]C(O)CC(C)=O + [H] (hydrogen atom)	430.1
O-H	CC(=O)CC(C)[O] + [H] (hydrogen atom)	456.0

CC(=O)CC(O)B(O)O

bond	radicals formed	bond dissociation enthalpy (kJ/mol)
C-C	[CH2]C(C)=O + O[CH]B(O)O	311.9
C-H	CC(=O)C[C](O)B(O)O + [H] (hydrogen atom)	354.3
C-C	[CH3] (methyl radical) + O=[C]CC(O)B(O)O	358.9
C-C	C[C]=O (acetyl radical) + [CH2]C(O)B(O)O	359.5
C-O	CC(=O)C[CH]B(O)O + [OH] (hydroxyl radical)	379.1
C-H	CC(=O)[CH]C(O)B(O)O + [H] (hydrogen atom)	385.0
C-H	[CH2]C(=O)CC(O)B(O)O + [H] (hydrogen atom)	403.3
C-B	CC(=O)C[CH]O + O[B]O	415.6
O-H	CC(=O)CC([O])B(O)O + [H] (hydrogen atom)	442.0
O-H	CC(=O)CC(O)B([O])O + [H] (hydrogen atom)	485.3
B-O	CC(=O)CC(O)[B]O + [OH] (hydroxyl radical)	633.0

CC(=O)CC(O)C1CC1

bond	radicals formed	bond dissociation enthalpy (kJ/mol)
C-C	[CH2]C(C)=O + O[CH]C1CC1	343.8
C-C	[CH3] (methyl radical) + O=[C]CC(O)C1CC1	358.4
C-C	C[C]=O (acetyl radical) + [CH2]C(O)C1CC1	361.2
C-H	CC(=O)C[C](O)C1CC1 + [H] (hydrogen atom)	384.9
C-H	CC(=O)[CH]C(O)C1CC1 + [H] (hydrogen atom)	394.4
C-C	CC(=O)C[CH]O + [CH]1CC1	399.0
C-O	CC(=O)C[CH]C1CC1 + [OH] (hydroxyl radical)	399.9
C-H	[CH2]C(=O)CC(O)C1CC1 + [H] (hydrogen atom)	403.2
O-H	CC(=O)CC([O])C1CC1 + [H] (hydrogen atom)	449.6
C-H	CC(=O)CC(O)[C]1CC1 + [H] (hydrogen atom)	450.2
C-H	CC(=O)CC(O)C1[CH]C1 + [H] (hydrogen atom)	455.8

CC(=O)CC(O)C1CO1

bond	radicals formed	bond dissociation enthalpy (kJ/mol)
C-C	[CH2]C(C)=O + O[CH]C1CO1	333.3
C-C	C[C]=O (acetyl radical) + [CH2]C(O)C1CO1	357.4
C-C	[CH3] (methyl radical) + O=[C]CC(O)C1CO1	359.4
C-H	CC(=O)C[C](O)C1CO1 + [H] (hydrogen atom)	386.5
C-C	CC(=O)C[CH]O + [CH]1CO1	387.1
C-H	CC(=O)[CH]C(O)C1CO1 + [H] (hydrogen atom)	392.5
C-O	CC(=O)C[CH]C1CO1 + [OH] (hydroxyl radical)	398.1
C-H	[CH2]C(=O)CC(O)C1CO1 + [H] (hydrogen atom)	405.4
C-H	CC(=O)CC(O)[C]1CO1 + [H] (hydrogen atom)	433.4
C-H	CC(=O)CC(O)C1[CH]O1 + [H] (hydrogen atom)	438.1
O-H	CC(=O)CC([O])C1CO1 + [H] (hydrogen atom)	454.1